Enthalpies of homolysis, calculated (gas phase, 298.15 K, some bonds left out, machine-learned potential, ±2 kJ/mol):

**OCC(Br)c1ccncc1**

bond	radicals formed	enthalpy of homolysis (kJ/mol)
C-O	hydroxyl radical, [OH] + [CH2]C(Br)c1ccncc1	391.0
C-C	[CH2]O + Br[CH]c1ccncc1	320.6
C-Br	OC[CH]c1ccncc1 + bromine atom, [Br]	256.2
C-C	OC[CH]Br + [c]1ccncc1	427.6
O-H	[O]CC(Br)c1ccncc1 + hydrogen atom, [H]	449.0
C-H	OC[C](Br)c1ccncc1 + hydrogen atom, [H]	377.0
C-H	OCC(Br)c1[c]cncc1 + hydrogen atom, [H]	475.3
C-H	OCC(Br)c1c[c]ncc1 + hydrogen atom, [H]	449.9

**N#CCOCc1ccccc1**

bond	radicals formed	enthalpy of homolysis (kJ/mol)
C-C	[C]#N + [CH2]OCc1ccccc1	481.4
C-O	[CH2]C#N + [O]Cc1ccccc1	319.0
C-O	N#CC[O] + benzyl radical, [CH2]c1ccccc1	320.1
C-C	[CH2]OCC#N + phenyl radical, [c]1ccccc1	425.3
C-H	N#C[CH]OCc1ccccc1 + hydrogen atom, [H]	366.5
C-H	N#CCO[CH]c1ccccc1 + hydrogen atom, [H]	362.1
C-H	N#CCOCc1[c]cccc1 + hydrogen atom, [H]	473.6
C-H	N#CCOCc1c[c]ccc1 + hydrogen atom, [H]	471.8
C-H	N#CCOCc1cc[c]cc1 + hydrogen atom, [H]	472.5

**CC(=O)Cc1ncccc1C(F)F**

bond	radicals formed	enthalpy of homolysis (kJ/mol)
C-C	methyl radical, [CH3] + O=[C]Cc1ncccc1C(F)F	358.7
C-C	acetyl radical, C[C]=O + [CH2]c1ncccc1C(F)F	308.3
C-C	[CH2]C(C)=O + FC(F)c1[c]nccc1	394.3
C-C	CC(=O)Cc1[c]cccn1 + F[CH]F	445.1
C-F	CC(=O)Cc1ncccc1[CH]F + fluorine atom, [F]	448.9
C-H	[CH2]C(=O)Cc1ncccc1C(F)F + hydrogen atom, [H]	402.6
C-H	CC(=O)[CH]c1ncccc1C(F)F + hydrogen atom, [H]	374.0
C-H	CC(=O)Cc1n[c]ccc1C(F)F + hydrogen atom, [H]	451.8
C-H	CC(=O)Cc1nc[c]cc1C(F)F + hydrogen atom, [H]	476.8
C-H	CC(=O)Cc1ncc[c]c1C(F)F + hydrogen atom, [H]	475.8
C-H	CC(=O)Cc1ncccc1[C](F)F + hydrogen atom, [H]	399.7

**NC(=O)c1cc(N)[nH]n1**

bond	radicals formed	enthalpy of homolysis (kJ/mol)
C-N	amino radical, [NH2] + Nc1cc([C]=O)n[nH]1	427.4
C-C	N[C]=O + Nc1c[c]n[nH]1	453.0
C-N	NC(=O)c1c[c][nH]n1 + amino radical, [NH2]	458.8
N-H	[NH]C(=O)c1cc(N)[nH]n1 + hydrogen atom, [H]	480.8
C-H	NC(=O)c1[c]c(N)[nH]n1 + hydrogen atom, [H]	512.2
N-H	[NH]c1cc(C(N)=O)n[nH]1 + hydrogen atom, [H]	357.1
N-H	NC(=O)C1=N[N]C(N)=C1 + hydrogen atom, [H]	377.3

**CCOc1ncncn1**

bond	radicals formed	enthalpy of homolysis (kJ/mol)
C-C	methyl radical, [CH3] + [CH2]Oc1ncncn1	379.4
C-O	ethyl radical, [CH2]C + [O]c1ncncn1	382.7
C-O	CC[O] + [c]1ncncn1	458.2
C-H	[CH2]COc1ncncn1 + hydrogen atom, [H]	432.2
C-H	C[CH]Oc1ncncn1 + hydrogen atom, [H]	409.8
C-H	CCOc1n[c]ncn1 + hydrogen atom, [H]	451.6

**NC(=O)CNC(=O)CCl**

bond	radicals formed	enthalpy of homolysis (kJ/mol)
C-N	amino radical, [NH2] + O=[C]CNC(=O)CCl	424.6
C-C	N[C]=O + [CH2]NC(=O)CCl	342.9
C-N	[CH2]C(N)=O + [NH]C(=O)CCl	405.4
C-N	[NH]CC(N)=O + O=[C]CCl	409.2
C-C	NC(=O)CN[C]=O + [CH2]Cl	361.5
C-Cl	[CH2]C(=O)NCC(N)=O + chlorine atom, [Cl]	333.0
N-H	[NH]C(=O)CNC(=O)CCl + hydrogen atom, [H]	476.2
C-H	NC(=O)[CH]NC(=O)CCl + hydrogen atom, [H]	359.3
N-H	NC(=O)C[N]C(=O)CCl + hydrogen atom, [H]	466.9
C-H	NC(=O)CNC(=O)[CH]Cl + hydrogen atom, [H]	389.5